# Proton affinities of CC(=O)COC(=O)NCc1ccccc1 (computed, isolated molecules, 298.15 K, ±3 kJ/mol)

| ion formed | atom | proton affinity (kJ/mol) |
| --- | --- | --- |
| CC(=O)COC(=[OH+])NCc1ccccc1 | O | 901.2 |
| CC(=O)C[OH+]C(=O)NCc1ccccc1 | O | 809.5 |